## Calculated tautomers (isolated molecules, 298.15 K, ±2 kJ/mol)

tautomer A: tautomer B, ΔH (A to B) (kJ/mol), ΔG (A to B) (kJ/mol)
- NC(=O)c1c(F)cccc1C(=O)O: N=C(O)c1c(F)cccc1C(=O)O, 54.0, 53.0
- NC(=O)c1cccc(C(N)=O)c1C(F)(F)F: N=C(O)c1cccc(C(=N)O)c1C(F)(F)F, 100.9, 104.2
- NC(=O)c1cccc(C(N)=O)c1C(F)(F)F: N=C(O)c1cccc(C(N)=O)c1C(F)(F)F, 48.9, 51.0
- NC(=O)c1cccc(N)c1Cc1ccccc1: N=C(O)c1cccc(N)c1Cc1ccccc1, 51.1, 52.4
- NC(=O)c1cccc(S)c1S: N=C(O)C1=CC=CC(S)C1=S, 163.2, 163.7
- NC(=O)c1cccc(S)c1S: N=C(O)C1=CC=CC(=S)C1S, 151.1, 151.1
- NC(=O)c1cccc(S)c1S: N=C(O)c1cccc(S)c1S, 56.5, 56.9
- NC(=O)c1cccc(S)c1S: NC(=O)C1=CC=CC(=S)C1S, 102.3, 102.4
- NCc1cccc(S)c1C(F)(F)F: NCC1=CC=CC(=S)C1C(F)(F)F, 83.8, 82.0
- O=C(O)c1cccc(O)c1Cl: O=C(O)C1=CC=CC(=O)C1Cl, 83.0, 79.7